Geometry and vibrations, computed (isolated molecules, Å, at the energy minimum)

**N=C(CCCl)OCCl, C4H7Cl2NO**

15
N=C(CCCl)OCCl C4H7Cl2NO
Cl 1.8800 1.7755 2.2953
C 0.1154 0.5607 -0.2025
H -0.3682 1.9853 -1.3194
H 0.1697 0.3392 2.9982
C 0.3226 0.9301 2.1051
C -0.5443 -1.7356 -0.9933
H -0.3301 -2.1622 -0.0195
Cl -2.2851 -1.3397 -1.0156
H 0.0545 -0.0780 -2.2252
N -0.1980 1.7749 -0.3430
H -0.4360 1.6892 1.9584
H -0.3808 -2.4798 -1.7656
C 0.2936 -0.4984 -1.2508
O 0.3623 0.0362 1.0307
H 1.3444 -0.7975 -1.2528

Vibrational wavenumbers, cm⁻¹: 34, 48, 93, 108, 198, 329, 335, 429, 457, 582, 675, 698, 749, 824, 857, 932, 958, 1025, 1063, 1070, 1110, 1183, 1240, 1301, 1321, 1358, 1373, 1407, 1469, 1485, 1494, 1734, 3050, 3106, 3122, 3125, 3173, 3207, 3540
Zero-point energy: 71.9 kcal/mol
Entropy at 298.15 K (vibrations below 60 cm^-1 counted as 60): 400.0 J/(mol K)
Rotational constants (GHz): 3.535, 0.593, 0.584

**N#C[C@](O)([SiH3])CS, C3H7NOSSi**

14
N#C[C@](O)([SiH3])CS C3H7NOSSi
H 1.2675 0.6166 1.2849
H -1.4133 -0.2063 1.5839
C -0.3510 0.0553 -0.0095
C -0.7502 -1.1254 -0.7978
H 0.9653 1.1697 -2.1465
H 0.4434 -2.5466 1.1973
O -1.3836 0.4501 0.8731
N -1.0307 -2.0532 -1.4310
H 0.3456 2.6674 -0.3481
C 0.9389 -0.2744 0.7511
H 1.7268 -0.5883 0.0696
H -1.3545 1.8271 -1.8762
Si -0.0901 1.5386 -1.1865
S 0.6857 -1.5305 2.0357

Vibrational wavenumbers, cm⁻¹: 98, 127, 136, 148, 192, 243, 294, 305, 384, 468, 504, 568, 617, 644, 698, 732, 812, 914, 934, 956, 956, 980, 1095, 1116, 1253, 1297, 1371, 1459, 2266, 2269, 2280, 2300, 2692, 3070, 3133, 3695
Zero-point energy: 58.6 kcal/mol
Entropy at 298.15 K (vibrations below 60 cm^-1 counted as 60): 392.3 J/(mol K)
Rotational constants (GHz): 2.450, 1.259, 1.027

**C=C(/C=C\NC(C)=O)C(F)F, C7H9F2NO**

20
C=C(/C=C\NC(C)=O)C(F)F C7H9F2NO
F -0.6099 1.5677 -1.2066
H 4.2210 -0.6181 -0.4178
C -3.4166 0.2710 0.0889
C -2.0866 0.1373 -0.0336
H -2.2654 0.8618 -2.0574
C -1.5059 0.5393 -1.3499
C 3.3729 0.0569 -0.3696
F -0.8036 -0.4816 -1.9162
C -1.2797 -0.4049 1.0543
N 1.0677 -0.2073 0.3390
H 3.7288 1.0279 -0.0273
H -4.0206 0.6528 -0.7215
C 0.0493 -0.5601 1.2013
H 2.9355 0.1755 -1.3588
C 2.3866 -0.4742 0.6373
O 2.7208 -1.0648 1.6425
H -3.9211 -0.0022 1.0044
H 0.8648 0.2880 -0.5095
H 0.4267 -1.0173 2.1037
H -1.8648 -0.7478 1.8968

Vibrational wavenumbers, cm⁻¹: 25, 33, 60, 99, 110, 149, 182, 224, 256, 368, 416, 425, 487, 538, 594, 616, 632, 674, 718, 722, 810, 861, 927, 978, 994, 1008, 1009, 1059, 1064, 1128, 1152, 1274, 1316, 1368, 1370, 1382, 1406, 1432, 1475, 1483, 1498, 1540, 1659, 1709, 1776, 3056, 3126, 3132, 3156, 3167, 3180, 3221, 3248, 3666
Zero-point energy: 97.1 kcal/mol
Entropy at 298.15 K (vibrations below 60 cm^-1 counted as 60): 452.0 J/(mol K)
Rotational constants (GHz): 1.989, 0.650, 0.540

**C[Si](C)(C)C[C@H](O)[C@@H](O)c1ccc([N+](=O)[O-])cc1, C12H19NO4Si**

37
C[Si](C)(C)C[C@H](O)[C@@H](O)c1ccc([N+](=O)[O-])cc1 C12H19NO4Si
H 1.3352 0.4499 -0.8976
Si 0.0777 2.6368 0.9321
H -1.7112 4.1306 0.1029
C -1.4178 -2.1987 -0.5241
C -1.4096 -3.3409 0.2653
H -1.6436 2.4535 2.7108
H 1.8712 -4.1655 -0.0234
H -0.2892 4.2005 -0.9392
O 0.5651 -0.5897 -3.1108
C 0.3062 0.7114 -1.1796
C -0.2126 -4.0201 0.4252
H 0.7023 1.5614 -2.8642
C -0.6201 4.1500 0.0970
H -2.3415 -1.6535 -0.6643
C -0.2595 -0.4799 -1.9524
C 0.9379 -2.4551 -0.9575
H -0.1365 1.6954 3.2217
H -0.3020 5.0589 0.6104
H -0.4211 0.2346 0.7747
C -0.5567 2.5504 2.6897
H 2.3335 2.7481 -0.0797
H -2.3022 -3.7088 0.7455
C 0.9652 -3.6002 -0.1739
C -0.2502 -1.7448 -1.1360
O 0.8759 -5.8120 1.3825
H 0.1906 -1.2506 -3.6965
O 0.3159 1.8461 -2.0302
H -1.5488 1.1638 -0.2031
H 1.8390 -2.1125 -1.4458
O -1.2449 -5.5879 1.7629
H -1.2859 -0.2324 -2.2417
N -0.1923 -5.2326 1.2534
C -0.4908 1.0599 0.0608
C 1.9447 2.6948 0.9377
H 2.2997 3.5735 1.4787
H 2.3718 1.8146 1.4214
H -0.2953 3.4509 3.2474

Vibrational wavenumbers, cm⁻¹: 25, 27, 33, 57, 71, 88, 97, 126, 148, 162, 165, 174, 178, 193, 209, 227, 237, 256, 278, 296, 302, 333, 386, 418, 440, 465, 480, 523, 542, 563, 618, 638, 678, 687, 698, 702, 708, 712, 725, 766, 777, 814, 846, 855, 866, 869, 876, 881, 884, 973, 988, 1002, 1031, 1036, 1076, 1116, 1121, 1133, 1151, 1194, 1209, 1229, 1258, 1284, 1286, 1294, 1308, 1312, 1338, 1351, 1379, 1386, 1404, 1421, 1448, 1457, 1457, 1462, 1464, 1469, 1474, 1480, 1533, 1586, 1650, 1655, 2980, 3015, 3024, 3025, 3027, 3029, 3074, 3105, 3106, 3106, 3109, 3115, 3132, 3186, 3202, 3234, 3234, 3802, 3843
Zero-point energy: 187.1 kcal/mol
Entropy at 298.15 K (vibrations below 60 cm^-1 counted as 60): 622.4 J/(mol K)
Rotational constants (GHz): 0.623, 0.174, 0.153

**C[S@](=O)C1=C[C@H](C(F)(F)F)C1, C6H7F3OS**

18
C[S@](=O)C1=C[C@H](C(F)(F)F)C1 C6H7F3OS
S -1.6472 0.5650 -1.7235
F 2.9192 0.6951 1.7115
H 0.4672 1.4274 2.1883
C 0.5958 0.7115 1.3779
C -0.6736 -0.1393 1.0570
H -1.6787 -1.7988 -1.3639
O -0.9636 1.4143 -2.7217
F 2.0621 -1.0235 0.7341
H -1.9025 -1.3476 -3.0753
C -0.6174 0.5503 -0.2932
C 1.8359 -0.0880 1.6634
F 1.7431 -0.7173 2.8422
H -1.5367 0.0960 1.6752
C -1.3355 -1.1509 -2.1693
H 1.0352 2.0109 -0.5788
C 0.4719 1.2800 -0.0215
H -0.2692 -1.2706 -2.3467
H -0.5061 -1.2145 1.0443

Vibrational wavenumbers, cm⁻¹: 48, 53, 68, 134, 181, 200, 229, 271, 307, 343, 394, 433, 461, 526, 556, 590, 664, 690, 784, 872, 904, 945, 957, 974, 976, 1020, 1110, 1119, 1152, 1165, 1196, 1206, 1222, 1277, 1303, 1329, 1404, 1453, 1472, 1484, 1628, 3044, 3079, 3099, 3138, 3150, 3163, 3244
Zero-point energy: 78.7 kcal/mol
Entropy at 298.15 K (vibrations below 60 cm^-1 counted as 60): 440.6 J/(mol K)
Rotational constants (GHz): 2.260, 0.476, 0.460

**O=C(N[C@H]1CCCCCC[C@H]1OC(F)(F)F)c1ccon1, C13H17F3N2O3**

38
O=C(N[C@H]1CCCCCC[C@H]1OC(F)(F)F)c1ccon1 C13H17F3N2O3
H -0.9872 3.1656 -0.0362
C 2.3757 0.0628 -1.7484
F -4.0350 0.4912 -1.0546
H 2.6849 0.2248 -2.7833
C 1.1474 2.8560 -0.0009
C 2.9704 1.1685 -0.8714
O 0.0666 -1.0657 2.2941
C -3.0665 0.7451 -0.1915
H 1.9892 2.7457 -1.9923
H 1.3658 2.4295 0.9827
N -1.5663 -3.6864 0.5705
C -0.2662 2.4615 -0.4510
C -1.3851 -3.5900 2.8242
F -3.1191 -0.1815 0.7758
H 0.5341 -0.9378 -2.2391
H -0.3448 2.5535 -1.5353
H 1.0892 0.1437 0.4261
H 2.9811 0.8568 0.1760
C -0.3770 -1.7021 1.3512
H -2.5112 -5.5097 3.0265
C -0.7303 1.0691 -0.0508
F -3.3290 1.9189 0.4004
H 1.1347 3.9363 0.1459
H -1.1228 -3.2276 3.7995
O -2.1832 -4.7856 1.1339
C 0.2909 -0.0370 -0.2919
C -1.0980 -2.9865 1.5737
H -1.0043 1.0436 1.0045
N -0.2600 -1.3294 0.0600
C -2.0629 -4.7053 2.4722
O -1.9049 0.7474 -0.8460
H -0.7818 -1.8520 -0.6251
C 2.3106 2.5513 -0.9644
H 0.4262 0.7959 -2.2743
H 4.0205 1.2681 -1.1511
C 0.8528 -0.0359 -1.7155
H 3.0859 3.2888 -0.7524
H 2.8098 -0.8916 -1.4417

Vibrational wavenumbers, cm⁻¹: 23, 29, 37, 53, 63, 70, 75, 107, 127, 179, 189, 194, 220, 251, 279, 293, 323, 343, 360, 394, 437, 452, 486, 491, 502, 536, 556, 598, 607, 631, 634, 646, 710, 744, 751, 784, 812, 815, 828, 874, 891, 894, 904, 922, 933, 965, 970, 1002, 1011, 1025, 1035, 1056, 1069, 1105, 1117, 1136, 1146, 1156, 1162, 1179, 1183, 1210, 1245, 1252, 1272, 1274, 1297, 1304, 1321, 1328, 1341, 1362, 1375, 1382, 1383, 1394, 1398, 1412, 1417, 1436, 1466, 1478, 1489, 1490, 1495, 1498, 1513, 1521, 1578, 1592, 1740, 3018, 3026, 3028, 3033, 3051, 3060, 3064, 3070, 3076, 3079, 3081, 3099, 3103, 3108, 3278, 3303, 3609
Zero-point energy: 191.2 kcal/mol
Entropy at 298.15 K (vibrations below 60 cm^-1 counted as 60): 598.6 J/(mol K)
Rotational constants (GHz): 0.404, 0.220, 0.166